Conformers (calculated, gas phase, atoms numbered as in the SMILES, hydrogens last, ±0.4 kJ/mol)

C#C[C@@H]1NC[C@@H]2SCC[C@H](C(=O)NC3CCC3)[C@H]2N1:

| conformer | shape | energy above the lowest (kJ/mol) |
| --- | --- | --- |
| 1 | C9-C10-C11-O12 49°; C10-C11-N13-C14 -178°; C11-N13-C14-C15 95°; C2 on C3 axial; S7 on C6 equatorial; C10 on C18 equatorial; C5 on C6 equatorial; C11 on C10 equatorial; N19 on C18 equatorial; hydrogen bond N13-H···N19 2.00 Å | 0.00 |
| 2 | C9-C10-C11-O12 44°; C10-C11-N13-C14 -180°; C11-N13-C14-C15 -56°; C2 on C3 axial; S7 on C6 equatorial; C10 on C18 equatorial; C5 on C6 equatorial; C11 on C10 equatorial; N19 on C18 equatorial; hydrogen bond N13-H···N19 1.96 Å | 4.11 |
| 3 | C9-C10-C11-O12 -58°; C10-C11-N13-C14 176°; C11-N13-C14-C15 125°; C2 on C3 axial; S7 on C6 equatorial; C10 on C18 equatorial; C5 on C6 equatorial; C11 on C10 equatorial; N19 on C18 equatorial | 10.17 |
| 4 | C9-C10-C11-O12 4°; C10-C11-N13-C14 174°; C11-N13-C14-C15 -110°; hydrogen bond N13-H···N19 2.08 Å | 11.90 |
| 5 | C9-C10-C11-O12 4°; C10-C11-N13-C14 176°; C11-N13-C14-C15 -173°; hydrogen bond N13-H···N19 2.09 Å | 13.11 |

Clc1ccc([C@@H]2C[C@@H]2/C=C/[C@H]2CO2)cc1:

| conformer | shape | energy above the lowest (kJ/mol) |
| --- | --- | --- |
| 1 | C4-C5-C6-C7 144°; C7-C8-C9-C10 153°; C9-C10-C11-C12 -64° | 0.00 |
| 2 | C4-C5-C6-C7 144°; C7-C8-C9-C10 146°; C9-C10-C11-C12 35° | 6.05 |
| 3 | C4-C5-C6-C7 140°; C7-C8-C9-C10 -17°; C9-C10-C11-C12 -74° | 6.69 |
| 4 | C4-C5-C6-C7 150°; C7-C8-C9-C10 77°; C9-C10-C11-C12 153° | 10.36 |

Clc1ccc([C@@H]2C[C@@H]2/C=C\[C@@H]2CO2)cc1:

| conformer | shape | energy above the lowest (kJ/mol) |
| --- | --- | --- |
| 1 | C4-C5-C6-C7 140°; C7-C8-C9-C10 148°; C9-C10-C11-C12 -150° | 0.00 |
| 2 | C4-C5-C6-C7 145°; C7-C8-C9-C10 144°; C9-C10-C11-C12 -150° | 0.03 |
| 3 | C4-C5-C6-C7 152°; C7-C8-C9-C10 152°; C9-C10-C11-C12 95° | 4.43 |
| 4 | C4-C5-C6-C7 145°; C7-C8-C9-C10 148°; C9-C10-C11-C12 -68° | 7.30 |
| 5 | C4-C5-C6-C7 152°; C7-C8-C9-C10 69°; C9-C10-C11-C12 -150° | 7.91 |

C=C[C@@H](N/C=C/C(N)=O)C(C)(C)C:

| conformer | shape | energy above the lowest (kJ/mol) |
| --- | --- | --- |
| 1 | C1-C2-C3-N4 -9°; C2-C3-N4-C5 -79°; C3-N4-C5-C6 4°; C5-C6-C7-N8 180°; C6-C7-N8-H21 17° | 0.00 |
| 2 | C1-C2-C3-N4 121°; C2-C3-N4-C5 -125°; C3-N4-C5-C6 -13°; C5-C6-C7-N8 -180°; C6-C7-N8-H21 169° | 3.24 |
| 3 | C1-C2-C3-N4 8°; C2-C3-N4-C5 -137°; C3-N4-C5-C6 -170°; C5-C6-C7-N8 180°; C6-C7-N8-H21 -169° | 4.12 |
| 4 | C1-C2-C3-N4 116°; C2-C3-N4-C5 -103°; C3-N4-C5-C6 -13°; C5-C6-C7-N8 180°; C6-C7-N8-H21 -169° | 4.70 |
| 5 | C1-C2-C3-N4 115°; C2-C3-N4-C5 -80°; C3-N4-C5-C6 160°; C5-C6-C7-N8 -180°; C6-C7-N8-H21 169° | 5.59 |

CC(=O)NCC(=O)/C=C\CN(C)C:

| conformer | shape | energy above the lowest (kJ/mol) |
| --- | --- | --- |
| 1 | C1-C2-N4-C5 -178°; C2-N4-C5-C6 178°; N4-C5-C6-O7 0°; C5-C6-C8-C9 168°; C8-C9-C10-N11 -162° | 0.00 |
| 2 | C1-C2-N4-C5 176°; C2-N4-C5-C6 -171°; N4-C5-C6-O7 0°; C5-C6-C8-C9 -169°; C8-C9-C10-N11 165° | 0.13 |
| 3 | C1-C2-N4-C5 -180°; C2-N4-C5-C6 177°; N4-C5-C6-O7 2°; C5-C6-C8-C9 6°; C8-C9-C10-N11 72° | 6.05 |
| 4 | C1-C2-N4-C5 -178°; C2-N4-C5-C6 174°; N4-C5-C6-O7 0°; C5-C6-C8-C9 172°; C8-C9-C10-N11 105° | 9.04 |

CC(=O)CC(=O)C(=O)CCCl:

| conformer | shape | energy above the lowest (kJ/mol) |
| --- | --- | --- |
| 1 | C1-C2-C4-C5 180°; C2-C4-C5-O6 116°; C4-C5-C7-O8 -31°; C5-C7-C9-C10 178°; C7-C9-C10-Cl11 179° | 0.00 |
| 2 | C1-C2-C4-C5 -170°; C2-C4-C5-O6 -117°; C4-C5-C7-O8 21°; C5-C7-C9-C10 -165°; C7-C9-C10-Cl11 72° | 0.01 |
| 3 | C1-C2-C4-C5 -174°; C2-C4-C5-O6 -115°; C4-C5-C7-O8 24°; C5-C7-C9-C10 -164°; C7-C9-C10-Cl11 73° | 0.10 |
| 4 | C1-C2-C4-C5 171°; C2-C4-C5-O6 117°; C4-C5-C7-O8 -26°; C5-C7-C9-C10 -172°; C7-C9-C10-Cl11 73° | 3.13 |
| 5 | C1-C2-C4-C5 159°; C2-C4-C5-O6 112°; C4-C5-C7-O8 -2°; C5-C7-C9-C10 63°; C7-C9-C10-Cl11 55° | 3.93 |